# Proton affinities (computed, gas phase, 298.15 K, machine-learned potential, ±3 kJ/mol)

## CC#CC1NC(=O)C1C

{"ion_formed": "CC#CC1NC(=[OH+])C1C", "atom": "O", "proton_affinity_kj_per_mol": 878}

## CC#CC1NC(=O)C1Oc1ccccc1

{"ion_formed": "CC#CC1NC(=[OH+])C1Oc1ccccc1", "atom": "O", "proton_affinity_kj_per_mol": 872}
{"ion_formed": "CC#CC1NC(=O)C1[OH+]c1ccccc1", "atom": "O", "proton_affinity_kj_per_mol": 803}

## CC(=O)C1C(=O)NC1c1ccc(N)cc1

{"ion_formed": "CC(=O)C1C(=[OH+])NC1c1ccc(N)cc1", "atom": "O", "proton_affinity_kj_per_mol": 892}
{"ion_formed": "CC(=O)C1C(=O)NC1c1ccc([NH3+])cc1", "atom": "N", "proton_affinity_kj_per_mol": 871}
{"ion_formed": "CC(=[OH+])C1C(=O)NC1c1ccc(N)cc1", "atom": "O", "proton_affinity_kj_per_mol": 870}